## Heats of reaction (calculated, isolated molecules, 298.15 K, ±0.03 eV)

{"reaction": "NC1CCN(N)CC1 + chlorine (ClCl) ⇌ NN1CCC(N)(Cl)CC1 + hydrogen chloride (Cl)", "type": "chlorination of a saturated carbon", "heat_of_reaction_ev": -1.629, "delta_g_ev": -1.587}
{"reaction": "NC1CCN(N)CC1 + chlorine (ClCl) ⇌ NC1CCN(N)CC1Cl + hydrogen chloride (Cl)", "type": "chlorination of a saturated carbon", "heat_of_reaction_ev": -1.324, "delta_g_ev": -1.294}
{"reaction": "NC1CCN(O)CC1 + chlorine (ClCl) ⇌ NC1CCN(O)C(Cl)C1 + hydrogen chloride (Cl)", "type": "chlorination of a saturated carbon", "heat_of_reaction_ev": -1.354, "delta_g_ev": -1.329}
{"reaction": "NC1CCN(O)CC1 + chlorine (ClCl) ⇌ NC1(Cl)CCN(O)CC1 + hydrogen chloride (Cl)", "type": "chlorination of a saturated carbon", "heat_of_reaction_ev": -1.610, "delta_g_ev": -1.560}
{"reaction": "NC1CCNCC1 + chlorine (ClCl) ⇌ NC1CCNC(Cl)C1 + hydrogen chloride (Cl)", "type": "chlorination of a saturated carbon", "heat_of_reaction_ev": -1.527, "delta_g_ev": -1.499}
{"reaction": "NC1CCNCC1 + chlorine (ClCl) ⇌ NC1(Cl)CCNCC1 + hydrogen chloride (Cl)", "type": "chlorination of a saturated carbon", "heat_of_reaction_ev": -1.633, "delta_g_ev": -1.589}
{"reaction": "NCC1CCN(N)CC1 + chlorine (ClCl) ⇌ NCC1CCN(N)C(Cl)C1 + hydrogen chloride (Cl)", "type": "chlorination of a saturated carbon", "heat_of_reaction_ev": -1.591, "delta_g_ev": -1.562}
{"reaction": "NCC1CCN(N)CC1 + methane (C) ⇌ CC1CCN(N)CC1 + methylamine (CN)", "type": "exchange of groups with methane", "heat_of_reaction_ev": 0.181, "delta_g_ev": 0.099}